Bonds broken and formed (computed, gas phase, 298.15 K, bond dissociation enthalpies in kJ/mol, machine-learned potential, ±2 kJ/mol):

CS(=O)(=O)c1cncc(N)c1 + Br (hydrogen bromide) -> CS(=O)(=O)c1cncc(Br)c1 + N (ammonia); broken C-N in CS(=O)(=O)c1cncc(N)c1 442.1, Br-H in Br (hydrogen bromide) 364.7; formed C-Br in CS(=O)(=O)c1cncc(Br)c1 340.4, N-H in N (ammonia) 448.6; ΔH 806.8 - 789.0 = 17.8 kJ/mol

CC(=O)Oc1ccc2nc(C(N)=O)[nH]c2c1 + Cl (hydrogen chloride) -> NC(=O)c1nc2ccc(OC(=O)CCl)cc2[nH]1 + [H][H] (hydrogen); broken C-H in CC(=O)Oc1ccc2nc(C(N)=O)[nH]c2c1 412.0, Cl-H in Cl (hydrogen chloride) 431.1; formed C-Cl in NC(=O)c1nc2ccc(OC(=O)CCl)cc2[nH]1 317.7, H-H in [H][H] (hydrogen) 435.4; ΔH 843.1 - 753.1 = 90.0 kJ/mol